Calculated positions (Å), relaxed molecules. Atoms in the order of the SMILES, hydrogens last

## O=C(O)/C=C\Br

atom x y z
O1 0.909 -0.630 1.382
C2 0.812 -0.437 0.199
O3 1.761 -0.818 -0.686
C4 -0.303 0.221 -0.507
C5 -1.410 0.713 0.050
Br6 -1.850 0.704 1.863
H7 2.457 -1.239 -0.167
H8 -0.202 0.307 -1.580
H9 -2.172 1.178 -0.556

Bonds of each atom but hydrogen, with their lengths:
O1: C2 1.203
C2: O1 1.203, O3 1.352, C4 1.475
O3: C2 1.352, H7 0.965
C4: C2 1.475, C5 1.333, H8 1.081
C5: C4 1.333, Br6 1.866, H9 1.079
Br6: C5 1.866

## C#C[C@H](C=C)OC/C=C\C(C)=O

atom x y z
C1 -2.610 1.696 1.523
C2 -2.255 0.565 1.302
C3 -1.801 -0.803 1.012
C4 -2.244 -1.808 2.037
C5 -3.056 -1.556 3.059
O6 -0.389 -0.883 0.940
C7 0.136 -0.180 -0.177
C8 1.616 -0.359 -0.142
C9 2.496 0.121 -1.030
C10 2.103 0.921 -2.209
C11 3.220 1.393 -3.103
O12 0.938 1.187 -2.445
H13 -2.921 2.692 1.714
H14 -2.219 -1.092 0.038
H15 -1.845 -2.800 1.876
H16 -3.339 -2.341 3.744
H17 -3.453 -0.565 3.231
H18 -0.130 0.881 -0.129
H19 -0.287 -0.567 -1.110
H20 1.978 -0.934 0.701
H21 3.551 -0.076 -0.890
H22 3.781 0.537 -3.480
H23 2.815 1.965 -3.931
H24 3.917 2.006 -2.531

Bonds of each atom but hydrogen, with their lengths:
C1: C2 1.206, H13 1.061
C2: C1 1.206, C3 1.470
C3: C2 1.470, C4 1.502, O6 1.416, H14 1.099
C4: C3 1.502, C5 1.329, H15 1.081
C5: C4 1.329, H16 1.080, H17 1.081
O6: C3 1.416, C7 1.420
C7: O6 1.420, C8 1.491, H18 1.095, H19 1.095
C8: C7 1.491, C9 1.339, H20 1.083
C9: C8 1.339, C10 1.478, H21 1.082
C10: C9 1.478, C11 1.507, O12 1.218
C11: C10 1.507, H22 1.091, H23 1.085, H24 1.090
O12: C10 1.218

## C=C(CC#N)CO/C=C/c1ccc(C)cc1

atom x y z
C1 -4.941 0.075 -1.056
C2 -3.991 0.809 -0.481
C3 -4.261 2.058 0.322
C4 -5.676 2.408 0.388
N5 -6.801 2.667 0.428
C6 -2.543 0.458 -0.609
O7 -1.990 0.395 0.699
C8 -0.673 0.085 0.777
C9 0.168 -0.159 -0.235
C10 1.584 -0.498 -0.041
C11 2.076 -1.056 1.142
C12 3.428 -1.329 1.292
C13 4.338 -1.074 0.267
C14 5.796 -1.403 0.421
C15 3.845 -0.537 -0.921
C16 2.494 -0.256 -1.073
H17 -5.984 0.350 -0.998
H18 -4.685 -0.821 -1.605
H19 -3.882 1.924 1.335
H20 -3.714 2.901 -0.107
H21 -2.423 -0.502 -1.114
H22 -2.011 1.224 -1.185
H23 -0.355 0.059 1.810
H24 -0.169 -0.079 -1.260
H25 1.396 -1.299 1.947
H26 3.782 -1.760 2.220
H27 6.030 -2.364 -0.039
H28 6.421 -0.649 -0.056
H29 6.075 -1.461 1.472
H30 4.528 -0.332 -1.737
H31 2.138 0.170 -2.003

Bonds of each atom but hydrogen, with their lengths:
C1: C2 1.331, H17 1.080, H18 1.082
C2: C1 1.331, C3 1.509, C6 1.495
C3: C2 1.509, C4 1.459, H19 1.090, H20 1.093
C4: C3 1.459, N5 1.155
N5: C4 1.155
C6: C2 1.495, O7 1.421, H21 1.091, H22 1.096
O7: C6 1.421, C8 1.355
C8: O7 1.355, C9 1.338, H23 1.081
C9: C8 1.338, C10 1.469, H24 1.082
C10: C9 1.469, C11 1.397, C16 1.397
C11: C10 1.397, C12 1.387, H25 1.081
C12: C11 1.387, C13 1.394, H26 1.083
C13: C12 1.394, C14 1.503, C15 1.394
C14: C13 1.503, H27 1.091, H28 1.089, H29 1.089
C15: C13 1.394, C16 1.388, H30 1.084
C16: C10 1.397, C15 1.388, H31 1.083

## CB(C)Cc1ccc(N)cc1

atom x y z
C1 2.117 0.947 -1.832
B2 1.556 -0.454 -1.409
C3 2.493 -1.517 -0.734
C4 0.039 -0.819 -1.657
C5 -0.647 -0.298 -0.411
C6 -0.815 -1.108 0.713
C7 -1.409 -0.628 1.872
C8 -1.852 0.692 1.946
N9 -2.402 1.195 3.132
C10 -1.678 1.516 0.834
C11 -1.084 1.024 -0.320
H12 2.784 0.778 -2.686
H13 1.364 1.670 -2.145
H14 2.742 1.394 -1.057
H15 1.994 -2.050 0.077
H16 3.439 -1.122 -0.365
H17 2.726 -2.279 -1.488
H18 -0.134 -1.892 -1.745
H19 -0.375 -0.323 -2.535
H20 -0.488 -2.140 0.678
H21 -1.533 -1.282 2.727
H22 -2.837 0.494 3.708
H23 -3.020 1.977 2.994
H24 -2.012 2.544 0.873
H25 -0.968 1.681 -1.172

Bonds of each atom but hydrogen, with their lengths:
C1: B2 1.567, H12 1.097, H13 1.090, H14 1.091
B2: C1 1.567, C3 1.570, C4 1.580
C3: B2 1.570, H15 1.091, H16 1.090, H17 1.097
C4: B2 1.580, C5 1.515, H18 1.090, H19 1.090
C5: C4 1.515, C6 1.396, C11 1.395
C6: C5 1.396, C7 1.388, H20 1.083
C7: C6 1.388, C8 1.394, H21 1.084
C8: C7 1.394, N9 1.401, C10 1.395
N9: C8 1.401, H22 1.006, H23 1.006
C10: C8 1.395, C11 1.388, H24 1.082
C11: C5 1.395, C10 1.388, H25 1.082